Calculated enthalpies of isomers of C15H24N2O2 (gas phase, 298.15 K, from a machine-learned potential, ±0.3 kcal/mol)

isomer,enthalpy above the lowest of these (kcal/mol)
O[C@H](Cc1cnco1)N[C@H]1CC[C@@H]2CCCC[C@@H]2C1,3.4
O[C@H](Cc1cnco1)N[C@H]1CC[C@H]2CCCC[C@H]2C1,8.4
O[C@H](Cc1cnco1)N[C@H]1CC[C@@H]2CCCC[C@H]2C1,0.0
O[C@H](Cc1cnco1)N[C@H]1CC[C@H]2CCCC[C@@H]2C1,6.0